Proton affinities, calculated (isolated molecules, 298.15 K, machine-learned potential, ±0.6 kcal/mol)

CC(=O)CNC(=O)OCc1ccccc1

ion formed: atom; proton affinity (kcal/mol)
CC(=O)CNC(=[OH+])OCc1ccccc1: O; 215.5

CC(=O)COC(=O)NCBr

CC(=O)COC(=[OH+])NCBr: O; 207.6

CC(=O)COC(=O)NCC#N

CC(=O)COC(=[OH+])NCC#N: O; 205.5
CC(=[OH+])COC(=O)NCC#N: O; 202.3

CC(=O)COC(=O)NCC(C)(C)C

CC(=O)COC(=[OH+])NCC(C)(C)C: O; 216.0
CC(=O)C[OH+]C(=O)NCC(C)(C)C: O; 193.7

CC(=O)COC(=O)NCC(C)C

CC(=O)COC(=[OH+])NCC(C)C: O; 215.9
CC(=O)C[OH+]C(=O)NCC(C)C: O; 193.7

CC(=O)COC(=O)NCC(F)(F)F

CC(=O)COC(=[OH+])NCC(F)(F)F: O; 207.2